Calculated electron affinities of radicals (gas phase, 298.15 K, ±0.5 kcal/mol)

{"radical": "C=CC([CH]C=O)CC1CCC1", "anion": "C=CC([CH-]C=O)CC1CCC1", "electron_affinity_kcal_per_mol": 44.3}